A distorted molecule: computed forces (eV/Å, ±0.009) and positions (Å); atoms in the order of the SMILES, hydrogens last

CC(=O)CC(=O)C(=O)CC(F)(F)F

Energy above the relaxed shape: 11.926 eV

atom  Fx (eV/Å)  Fy (eV/Å)  Fz (eV/Å)  x (Å)   y (Å)   z (Å)
C1    1.491      26.242     17.094     -2.389  0.084   -2.668
C2    1.801      -11.400    -10.310    -1.607  0.041   -1.027
O3    -2.617     5.306      1.871      -0.942  -1.123  -1.035
C4    -1.391     7.765      -2.222     -1.508  1.038   -0.143
C5    3.329      -1.410     8.212      -0.773  0.645   0.918
O6    0.016      0.205      -3.042     -1.097  0.642   2.144
C7    9.018      2.491      -3.772     0.610   0.206   0.716
O8    -5.918     -3.610     4.883      1.551   0.987   -0.247
C9    -8.180     3.109      0.551      1.493   -0.841  1.682
C10   -8.270     -6.740     -1.082     2.994   -0.868  1.423
F11   1.989      -0.405     -1.219     3.235   -1.942  2.268
F12   4.550      5.830      1.357      3.576   0.080   1.846
F13   2.120      -0.299     1.093      3.067   -1.129  0.098
H14   -0.887     -3.083     1.289      -1.782  1.088   -3.215
H15   -1.489     -1.683     -1.274     -3.130  0.808   -2.292
H16   1.062      -19.712    -13.256    -2.320  -0.562  -3.136
H17   -0.867     -2.232     1.512      -0.951  1.960   -0.765
H18   -0.767     0.078      0.387      -2.438  1.507   0.096
H19   3.204      1.220      0.716      0.667   -1.731  1.481
H20   1.806      -1.676     -2.787     1.077   -0.349  2.783